Computed positions (Å), relaxed positions (Å), forces (eV/Å, ±0.009) and work on the way back, half of force times distance (eV), distorted molecules. Atoms in the order of the SMILES, hydrogens last

C#CCCCC1CCC1:

atom x y z x0 y0 z0 Fx Fy Fz work
C1 -1.40 -3.01 -2.00 -1.40 -3.01 -2.00 -0.01 -0.01 0.01 0.00
C2 -0.49 -2.26 -2.21 -0.49 -2.26 -2.21 0.03 0.02 0.00 0.00
C3 0.61 -1.32 -2.44 0.61 -1.32 -2.44 0.00 -0.02 0.02 0.00
C4 0.52 -0.08 -1.55 0.52 -0.08 -1.55 0.00 -0.01 0.02 0.00
C5 0.64 -0.40 -0.06 0.64 -0.40 -0.06 0.12 -0.12 -0.19 0.00
C6 0.50 0.83 0.80 0.50 0.83 0.80 1.05 -1.59 -1.90 0.00
C7 -0.88 1.53 0.88 -0.88 1.53 0.88 0.52 0.13 -3.41 0.00
C8 -0.35 1.83 2.17 -0.60 1.80 2.38 -8.30 0.37 7.70 1.84
C9 0.44 0.67 2.34 0.44 0.67 2.34 3.06 -1.56 -0.60 0.00
H10 -2.20 -3.69 -1.82 -2.20 -3.69 -1.82 -0.01 0.00 0.00 0.00
H11 1.56 -1.83 -2.26 1.56 -1.83 -2.26 -0.01 0.01 -0.01 0.00
H12 0.61 -1.03 -3.49 0.61 -1.03 -3.49 0.00 0.00 -0.01 0.00
H13 -0.43 0.43 -1.73 -0.43 0.43 -1.73 0.00 0.00 0.00 0.00
H14 1.32 0.61 -1.83 1.32 0.61 -1.83 0.00 0.01 -0.01 0.00
H15 -0.13 -1.12 0.22 -0.13 -1.12 0.22 0.00 0.01 0.01 0.00
H16 1.61 -0.88 0.13 1.61 -0.88 0.13 0.00 -0.01 0.00 0.00
H17 1.26 1.57 0.54 1.26 1.57 0.54 -0.03 -0.04 0.01 0.00
H18 -1.07 2.38 0.23 -1.07 2.38 0.23 0.03 -0.11 -0.23 0.00
H19 -1.68 0.80 0.76 -1.68 0.80 0.76 0.03 0.11 0.56 0.00
H20 -0.12 2.77 2.51 -0.12 2.77 2.51 1.37 1.98 -0.06 0.00
H21 -1.43 1.72 3.08 -1.43 1.72 3.08 2.44 0.60 -1.86 0.00
H22 1.36 0.79 2.90 1.36 0.79 2.90 0.13 -0.19 -0.11 0.00
H23 -0.01 -0.29 2.60 -0.01 -0.29 2.60 -0.40 0.41 0.08 0.00

Sum of the work: 1.84 eV. Energy above the relaxed shape: 2.24 eV

C[Si](C)(C)CSSC[Si](C)(C)C:

atom x y z x0 y0 z0 Fx Fy Fz work
C1 -0.96 1.16 -4.40 -0.96 1.16 -4.40 0.00 0.00 -0.02 0.00
Si2 -1.20 1.97 -2.73 -1.20 1.97 -2.73 0.00 0.02 0.02 0.00
C3 -2.96 1.78 -2.16 -2.96 1.78 -2.16 0.01 -0.01 -0.01 0.00
C4 -0.72 3.77 -2.80 -0.72 3.77 -2.80 0.01 -0.02 0.05 0.00
C5 -0.05 1.07 -1.52 -0.05 1.07 -1.52 -0.04 -0.04 0.01 0.00
S6 -0.18 1.79 0.13 -0.18 1.79 0.13 0.08 0.13 -0.08 0.00
S7 1.11 0.67 1.25 1.11 0.67 1.25 -0.74 -0.38 0.37 0.00
C8 0.05 -0.77 1.73 0.16 -0.80 1.67 6.65 -2.68 -4.51 0.54
Si9 1.18 -2.00 2.71 1.18 -2.00 2.71 -0.68 0.44 0.03 0.00
C10 2.66 -2.56 1.72 2.66 -2.56 1.72 -0.07 0.13 -0.15 0.00
C11 0.08 -3.46 3.11 0.08 -3.46 3.11 0.05 -0.07 0.00 0.00
C12 1.73 -1.14 4.27 1.73 -1.14 4.27 0.10 -0.08 0.06 0.00
H13 -1.21 0.10 -4.36 -1.21 0.10 -4.36 0.00 0.01 0.00 0.00
H14 -1.60 1.63 -5.15 -1.60 1.63 -5.15 0.01 -0.01 0.02 0.00
H15 0.07 1.25 -4.74 0.07 1.25 -4.74 -0.01 0.00 0.00 0.00
H16 -3.65 2.24 -2.86 -3.65 2.24 -2.86 0.00 0.00 0.00 0.00
H17 -3.23 0.72 -2.06 -3.23 0.72 -2.06 0.00 0.00 0.00 0.00
H18 -3.11 2.24 -1.18 -3.11 2.24 -1.18 0.00 0.00 0.01 0.00
H19 -0.87 4.25 -1.83 -0.87 4.25 -1.83 0.01 -0.01 -0.02 0.00
H20 0.33 3.89 -3.07 0.33 3.89 -3.07 0.00 0.00 -0.01 0.00
H21 -1.32 4.30 -3.54 -1.32 4.30 -3.54 -0.02 0.02 -0.03 0.00
H22 0.98 1.14 -1.86 0.98 1.14 -1.86 0.01 0.00 0.00 0.00
H23 -0.34 0.01 -1.48 -0.34 0.01 -1.48 0.01 0.01 0.00 0.00
H24 -0.74 -0.50 2.22 -0.74 -0.50 2.22 -5.09 1.83 2.98 0.00
H25 -0.16 -1.31 0.75 -0.16 -1.31 0.75 -0.23 0.67 1.25 0.00
H26 2.35 -3.04 0.79 2.35 -3.04 0.79 0.01 -0.01 0.00 0.00
H27 3.26 -3.28 2.28 3.26 -3.28 2.28 -0.06 0.02 0.04 0.00
H28 3.30 -1.72 1.46 3.30 -1.72 1.46 0.00 -0.01 0.00 0.00
H29 -0.80 -3.14 3.68 -0.80 -3.14 3.68 0.02 0.01 -0.01 0.00
H30 0.62 -4.19 3.72 0.62 -4.19 3.72 -0.01 -0.03 0.01 0.00
H31 -0.26 -3.96 2.21 -0.26 -3.96 2.21 0.01 0.01 0.03 0.00
H32 2.27 -1.83 4.92 2.27 -1.83 4.92 0.00 0.03 0.00 0.00
H33 0.87 -0.75 4.82 0.87 -0.75 4.82 -0.01 -0.01 -0.01 0.00
H34 2.39 -0.30 4.05 2.39 -0.30 4.05 0.00 0.01 0.00 0.00

Sum of the work: 0.54 eV. Energy above the relaxed shape: 0.50 eV